## Electron affinities of radicals, computed (gas phase, 298.15 K, machine-learned potential, ±2 kJ/mol)

| radical | anion | electron affinity (kJ/mol) |
| --- | --- | --- |
| [N-]=[N+]=NC(=O)[CH]CCN | [N-]=[N+]=NC(=O)[CH-]CCN | 221.3 |
| [N-]=[N+]=NC(=O)CCC[NH] | [N-]=[N+]=NC(=O)CCC[NH-] | 113.0 |
| CC(C)CN(C)C(=O)[CH]S | CC(C)CN(C)C(=O)[CH-]S | 144.8 |
| CC(C)CN(C)C(=O)C[S] | CC(C)CN(C)C(=O)C[S-] | 238.4 |
| C=Cc1cccc(C(=O)[N]CF)c1 | C=Cc1cccc(C(=O)[N-]CF)c1 | 323.2 |
| N#C[CH]C(O)C(O)CCc1ccccc1 | N#C[CH-]C(O)C(O)CCc1ccccc1 | 212.3 |
| N#CCC([O])C(O)CCc1ccccc1 | N#CCC([O-])C(O)CCc1ccccc1 | 319.1 |
| N#CCC(O)C([O])CCc1ccccc1 | N#CCC(O)C([O-])CCc1ccccc1 | 311.0 |